Computed isomers of C5H6BrNOS (isolated molecules, 298.15 K, from a machine-learned potential, ±1.7 kJ/mol):

| isomer | enthalpy above the lowest of these (kJ/mol) |
| --- | --- |
| C[S@](=O)c1ccc(Br)[nH]1 | 91 |
| N#CCCC(=S)OCBr | 54 |
| N#CCCC(=O)SCBr | 0 |